Computed enthalpies of isomers (gas phase, 298.15 K)

C13H24FN3O2S (±4 kJ/mol)

{"isomer": "NN[C@@H]1OCSC[C@@H]1CN[C@H]1CC[C@H](C=O)C[C@H](F)C1", "relative_enthalpy_kj_per_mol": 218.9}
{"isomer": "CS[C@@H]1CNC[C@@]2(F)OC[C@H]([C@H](C)N)[C@@H](NC(C)=O)[C@H]12", "relative_enthalpy_kj_per_mol": 0.0}

C8H14N2O4 (±1 kJ/mol)

{"isomer": "COC(=O)[C@@H]1C[C@@](N)(C(=O)O)CCN1", "relative_enthalpy_kj_per_mol": 5.2}
{"isomer": "COC(=O)[C@@H]1C[C@](N)(C(=O)O)CCN1", "relative_enthalpy_kj_per_mol": 0.0}

C9H9ClN2O2 (±1 kJ/mol)

{"isomer": "O=[N+]([O-])c1ccc([C@@H]2N[C@@H]2CCl)cc1", "relative_enthalpy_kj_per_mol": 0.2}
{"isomer": "O=[N+]([O-])c1ccc([C@@H]2N[C@H]2CCl)cc1", "relative_enthalpy_kj_per_mol": 0.0}